Bond dissociation enthalpy by substituent (computed, isolated molecules, 298.15 K, machine-learned potential, ±0.7 kcal/mol)

| substituent | molecule | product | bond dissociation enthalpy (kcal/mol) |
| --- | --- | --- | --- |
| hydroxy | Oc1cccc2ccc(Cc3ccccc3)cc12 | Oc1cccc2ccc(Cc3ccccc3)[c]c12 + [H] | 112.0 |
| chloro | Clc1cccc2ccc(Cc3ccccc3)cc12 | Clc1cccc2ccc(Cc3ccccc3)[c]c12 + [H] | 113.5 |
| methyl | Cc1cccc2ccc(Cc3ccccc3)cc12 | Cc1cccc2ccc(Cc3ccccc3)[c]c12 + [H] | 112.3 |
| mercapto | Sc1cccc2ccc(Cc3ccccc3)cc12 | Sc1cccc2ccc(Cc3ccccc3)[c]c12 + [H] | 111.2 |
| fluoro | Fc1cccc2ccc(Cc3ccccc3)cc12 | Fc1cccc2ccc(Cc3ccccc3)[c]c12 + [H] | 114.1 |
| bromo | Brc1cccc2ccc(Cc3ccccc3)cc12 | Brc1cccc2ccc(Cc3ccccc3)[c]c12 + [H] | 113.2 |
| H | c1ccc(Cc2ccc3ccccc3c2)cc1 | [c]1c(Cc2ccccc2)ccc2ccccc12 + [H] | 113.1 |
| amino | Nc1cccc2ccc(Cc3ccccc3)cc12 | Nc1cccc2ccc(Cc3ccccc3)[c]c12 + [H] | 111.5 |